Computed positions (Å), relaxed molecules. Atoms in the order of the SMILES, hydrogens last

atom x y z
C1 1.254 0.255 3.274
C2 -0.106 -0.388 3.041
C3 -0.211 -1.106 1.699
C4 -0.020 -0.183 0.505
O5 -0.969 0.855 0.623
C6 -0.199 -0.978 -0.771
O7 0.280 -0.244 -1.936
S8 -0.746 0.666 -2.715
C9 0.189 0.877 -4.181
O10 -0.850 1.930 -2.052
O11 -1.934 -0.070 -2.985
H12 1.442 1.056 2.561
H13 2.057 -0.478 3.180
H14 1.313 0.687 4.273
H15 -0.308 -1.112 3.832
H16 -0.886 0.370 3.095
H17 -1.194 -1.575 1.612
H18 0.539 -1.901 1.648
H19 0.998 0.224 0.507
H20 -0.889 1.454 -0.130
H21 0.416 -1.875 -0.759
H22 -1.244 -1.245 -0.925
H23 -0.394 1.540 -4.816
H24 1.139 1.332 -3.924
H25 0.322 -0.091 -4.652

SMILES: CCC[C@H](O)COS(C)(=O)=O

atom x y z
C1 -1.110 -2.361 0.067
C2 -1.585 -1.176 -0.304
C3 -0.754 0.068 -0.410
O4 0.596 -0.247 -0.115
C5 1.471 0.717 -0.418
O6 1.198 1.752 -0.964
C7 2.876 0.388 0.024
F8 3.027 -0.929 0.376
C9 -1.245 1.125 0.570
O10 -0.647 1.510 1.533
O11 -2.464 1.559 0.209
H12 -1.766 -3.218 0.119
H13 -0.069 -2.498 0.317
H14 -2.630 -1.041 -0.550
H15 -0.829 0.495 -1.412
H16 3.556 0.627 -0.791
H17 3.106 1.015 0.885
H18 -2.732 2.215 0.865

SMILES: C=C[C@H](OC(=O)CF)C(=O)O